# Conformers (computed, gas phase, atoms numbered as in the SMILES, hydrogens last, from a machine-learned potential, ±0.4 kJ/mol)

## CC(=O)O[C@@H]1C=C1C

conformer: shape, ΔE (kJ/mol)
- 1: C1-C2-O4-C5 177°; C2-O4-C5-C6 137°, 0.0
- 2: C1-C2-O4-C5 179°; C2-O4-C5-C6 139°, 0.1
- 3: C1-C2-O4-C5 -179°; C2-O4-C5-C6 -85°, 2.6
- 4: C1-C2-O4-C5 -179°; C2-O4-C5-C6 -86°, 2.7

## CC(=O)O[C@@H]1C=C1C(=O)O

- 1: C1-C2-O4-C5 176°; C2-O4-C5-C6 132°; C6-C7-C8-O9 11°; C7-C8-O10-H16 4°; hydrogen bond O10-H···O3 1.78 Å, 0.0
- 2: C1-C2-O4-C5 -180°; C2-O4-C5-C6 -93°; C6-C7-C8-O9 4°; C7-C8-O10-H16 180°, 15.8
- 3: C1-C2-O4-C5 -179°; C2-O4-C5-C6 -93°; C6-C7-C8-O9 -180°; C7-C8-O10-H16 -180°, 16.0
- 4: C1-C2-O4-C5 -180°; C2-O4-C5-C6 165°; C6-C7-C8-O9 21°; C7-C8-O10-H16 180°, 17.3
- 5: C1-C2-O4-C5 -178°; C2-O4-C5-C6 174°; C6-C7-C8-O9 -154°; C7-C8-O10-H16 -180°, 18.7

## CC(=O)O[C@@H]1C=C1CF

- 1: C1-C2-O4-C5 179°; C2-O4-C5-C6 130°; C6-C7-C8-F9 1°, 0.0
- 2: C1-C2-O4-C5 179°; C2-O4-C5-C6 -92°; C6-C7-C8-F9 -1°, 5.7
- 3: C1-C2-O4-C5 -180°; C2-O4-C5-C6 -92°; C6-C7-C8-F9 143°, 8.9
- 4: C1-C2-O4-C5 179°; C2-O4-C5-C6 121°; C6-C7-C8-F9 123°, 9.4
- 5: C1-C2-O4-C5 179°; C2-O4-C5-C6 -88°; C6-C7-C8-F9 -147°, 12.1

## CC(=O)O[C@@H]1C=C1N(C)C

- 1: C1-C2-O4-C5 178°; C2-O4-C5-C6 151°; C6-C7-N8-C9 14°, 0.0
- 2: C1-C2-O4-C5 178°; C2-O4-C5-C6 158°; C6-C7-N8-C9 -18°, 1.7
- 3: C1-C2-O4-C5 -178°; C2-O4-C5-C6 -85°; C6-C7-N8-C9 -160°, 7.2
- 4: C1-C2-O4-C5 178°; C2-O4-C5-C6 -92°; C6-C7-N8-C9 162°, 8.1